## Conformers of CC(=O)[C@@H]1CCC[C@@H]2CC[C@@H](OC(F)(F)F)C[C@H]2CC1 (calculated, gas phase, atoms numbered as in the SMILES, hydrogens last, ±0.4 kJ/mol)

conformer: shape, energy above the lowest (kJ/mol)
1: C1-C2-C4-C5 -75°; C10-C11-O12-C13 -133°; C11-O12-C13-F14 -177°; C7 on C8 equatorial; O12 on C11 equatorial; C19 on C18 equatorial, 0.0
2: C1-C2-C4-C5 -79°; C10-C11-O12-C13 -131°; C11-O12-C13-F14 -178°; C7 on C8 equatorial; O12 on C11 equatorial; C19 on C18 equatorial, 1.5
3: C1-C2-C4-C5 -148°; C10-C11-O12-C13 -105°; C11-O12-C13-F14 58°; C7 on C8 equatorial; O12 on C11 equatorial; C19 on C18 equatorial, 2.3
4: C1-C2-C4-C5 -62°; C10-C11-O12-C13 -68°; C11-O12-C13-F14 -44°; C7 on C8 equatorial; O12 on C11 equatorial; C19 on C18 equatorial, 3.2
5: C1-C2-C4-C5 177°; C10-C11-O12-C13 -170°; C11-O12-C13-F14 42°; C7 on C8 equatorial; O12 on C11 equatorial; C19 on C18 equatorial, 7.2